## Bonds broken and formed (calculated, isolated molecules, 298.15 K, bond dissociation enthalpies in kJ/mol, from a machine-learned potential, ±2 kJ/mol)

CC(C)CC(F)(F)F + bromine, BrBr → CC(C)Br + FC(F)(F)CBr: ΔH -14.1 kJ/mol
  broken: C-C in CC(C)CC(F)(F)F 379.4, Br-Br in bromine, BrBr 192.5
  formed: C-Br in CC(C)Br 297.8, C-Br in FC(F)(F)CBr 288.2

CC(C)CC1CC1 + chloromethane, CCl → methane, C + CC(C)C(Cl)C1CC1: ΔH -32.6 kJ/mol
  broken: H-C in CC(C)CC1CC1 406.5, C-Cl in chloromethane, CCl 349.7
  formed: H-C in methane, C 438.0, C-Cl in CC(C)C(Cl)C1CC1 350.8

CC(C)P(C)(C)=O + methane, C → CCC(C)P(C)(C)=O + hydrogen, [H][H]: ΔH 56.2 kJ/mol
  broken: C-H in CC(C)P(C)(C)=O 421.4, C-H in methane, C 438.0
  formed: C-C in CCC(C)P(C)(C)=O 367.8, H-H in hydrogen, [H][H] 435.4

CC(C)[N+](=O)[O-] + chloromethane, CCl → nitromethane, C[N+](=O)[O-] + CC(C)Cl: ΔH 1.3 kJ/mol
  broken: N-C in CC(C)[N+](=O)[O-] 261.6, C-Cl in chloromethane, CCl 349.7
  formed: N-C in nitromethane, C[N+](=O)[O-] 253.2, C-Cl in CC(C)Cl 356.8

CC(C=O)CC(C)(C)C + hydrogen sulfide, S → methanethiol, CS + CC(C)(C)CCC=O: ΔH 20.0 kJ/mol
  broken: C-C in CC(C=O)CC(C)(C)C 324.9, S-H in hydrogen sulfide, S 380.5
  formed: C-S in methanethiol, CS 311.1, C-H in CC(C)(C)CCC=O 374.3